Calculated positions (Å), a relaxed molecule. Atoms in the order of the SMILES, hydrogens last

atom x y z
C1 2.817 2.051 0.297
C2 3.086 1.414 1.436
O3 2.822 0.120 1.757
C4 2.198 -0.692 0.761
C5 0.746 -0.366 0.621
C6 0.118 -0.325 -0.558
C7 -1.310 -0.067 -0.772
C8 -2.243 -0.067 0.272
C9 -3.577 0.208 0.032
C10 -4.008 0.484 -1.270
C11 -5.389 0.773 -1.520
N12 -6.506 1.008 -1.723
C13 -3.094 0.476 -2.323
C14 -1.760 0.198 -2.068
C15 2.399 -2.117 1.251
O16 3.765 -2.432 1.387
H17 2.309 1.596 -0.537
H18 3.114 3.084 0.212
H19 3.579 1.906 2.262
H20 2.725 -0.565 -0.189
H21 0.216 -0.192 1.550
H22 0.703 -0.471 -1.462
H23 -1.928 -0.293 1.280
H24 -4.292 0.207 0.841
H25 -3.432 0.686 -3.327
H26 -1.052 0.191 -2.886
H27 1.864 -2.244 2.198
H28 1.979 -2.807 0.523
H29 4.150 -1.759 1.953

Bonds of each atom but hydrogen, with their lengths:
C1: C2 1.332, H17 1.077, H18 1.078
C2: C1 1.332, O3 1.359, H19 1.080
O3: C2 1.359, C4 1.429
C4: O3 1.429, C5 1.495, C15 1.520, H20 1.094
C5: C4 1.495, C6 1.336, H21 1.084
C6: C5 1.336, C7 1.467, H22 1.087
C7: C6 1.467, C8 1.400, C14 1.397
C8: C7 1.400, C9 1.383, H23 1.080
C9: C8 1.383, C10 1.399, H24 1.080
C10: C9 1.399, C11 1.433, C13 1.394
C11: C10 1.433, N12 1.159
N12: C11 1.159
C13: C10 1.394, C14 1.386, H25 1.080
C14: C7 1.397, C13 1.386, H26 1.082
C15: C4 1.520, O16 1.408, H27 1.095, H28 1.087
O16: C15 1.408, H29 0.960

Double bonds: C1=C2, C5=C6
Triple bond: C11#N12
Aromatic bonds: C7:C8, C7:C14, C8:C9, C9:C10, C10:C13, C13:C14

C4 [C@H]: H20, C5, C15 anticlockwise seen from O3
C5=C6 E: C4 and C7 on opposite sides

SMILES: C=CO[C@H](/C=C/c1ccc(C#N)cc1)CO